**Calculated electron affinities of radicals (isolated molecules, 298.15 K, from a machine-learned potential, ±0.02 eV)**

radical,anion,electron affinity (eV)
[NH]NC(=S)NCc1ccccc1,[NH-]NC(=S)NCc1ccccc1,1.519
N[N]C(=S)NCc1ccccc1,N[N-]C(=S)NCc1ccccc1,2.146
NNC(=S)[N]Cc1ccccc1,NNC(=S)[N-]Cc1ccccc1,3.187
C=CCC=CC([O])=O,C=CCC=CC(=O)[O-],3.457